Computed forces (±0.009 eV/Å), one bond to hydrogen stretched or pressed. Atoms in the order of the SMILES, hydrogens last

| molecule | bond | relaxed length (Å) | length (Å) | force on H, away from its neighbour (eV/Å) | energy above the relaxed shape (eV) |
| --- | --- | --- | --- | --- | --- |
| C[S@@](=O)C[C@@H](CN)C(C)(C)C | C4–H16 | 1.090 | 1.418 | -4.469 | 0.991 |
| CO/C(CO)=N\O | O5–H13 | 0.963 | 0.847 | 8.764 | 0.440 |
| CO[C@@](O)(C[C@@H]1CO1)B(O)O | C1–H14 | 1.094 | 1.204 | -2.538 | 0.154 |
| C#CC[C@@H](Br)[Si](C)(C)C | C9–H20 | 1.092 | 1.310 | -3.934 | 0.529 |
| C[S@@](=O)/C=C\C=C\C(C)(C)C | C11–H27 | 1.089 | 1.199 | -2.625 | 0.158 |
| O=[N+]([O-])c1ccc([C@@H]2O[C@H]2c2ccccc2)cc1 | C16–H27 | 1.082 | 0.995 | 3.880 | 0.155 |
| CC#C[C@@H]1C[C@@H]1CF | C7–H16 | 1.090 | 1.306 | -3.918 | 0.520 |